# Bond lengths and angles, calculated (isolated molecules, atoms numbered as in the SMILES, hydrogens last)

## N#CN1C[C@H](CN)CC1=O

bond,length (Å)
N1#C2,1.160
C2-N3,1.339
N3-C4,1.467
C4-C5,1.533
C5-C6,1.525
C6-N7,1.458
C5-C8,1.529
C8-C9,1.515
C9=O10,1.200
C9-N3,1.399
C4-H11,1.090
C4-H12,1.086
C5-H13,1.090
C6-H14,1.095
C6-H15,1.093
N7-H16,1.010
N7-H17,1.011
C8-H18,1.088
C8-H19,1.091

angle,value (degrees)
N1-C2-N3,178.0
C2-N3-C4,123.0
C2-N3-C9,122.8
C4-N3-C9,113.7
N3-C4-C5,102.2
C4-C5-C6,110.8
C4-C5-C8,103.8
C6-C5-C8,111.0
C5-C6-N7,110.3
C5-C8-C9,105.0
C8-C9-O10,129.0
C8-C9-N3,106.0
O10-C9-N3,125.0

## N#CN1CCCC1=O

bond,length (Å)
N1#C2,1.160
C2-N3,1.339
N3-C4,1.465
C4-C5,1.531
C5-C6,1.527
C6-C7,1.514
C7=O8,1.199
C7-N3,1.403
C4-H9,1.091
C4-H10,1.086
C5-H11,1.089
C5-H12,1.086
C6-H13,1.091
C6-H14,1.086

angle,value (degrees)
N1-C2-N3,177.8
C2-N3-C4,122.8
C2-N3-C7,122.7
C4-N3-C7,113.6
N3-C4-C5,102.0
C4-C5-C6,104.1
C5-C6-C7,104.7
C6-C7-O8,129.2
C6-C7-N3,106.1
O8-C7-N3,124.7

## NC(=O)[C@H]1CC(=O)N(C(=O)O)C1

bond,length (Å)
N1-C2,1.355
C2=O3,1.215
C2-C4,1.518
C4-C5,1.527
C5-C6,1.506
C6=O7,1.220
C6-N8,1.373
N8-C9,1.411
C9=O10,1.198
C9-O11,1.322
N8-C12,1.458
C12-C4,1.540
N1-H13,1.001
N1-H14,1.004
C4-H15,1.091
C5-H16,1.086
C5-H17,1.092
O11-H18,0.985
C12-H19,1.090
C12-H20,1.085

angle,value (degrees)
N1-C2-O3,123.0
N1-C2-C4,115.4
O3-C2-C4,121.5
C2-C4-C5,112.3
C2-C4-C12,110.7
C5-C4-C12,103.6
C4-C5-C6,104.2
C5-C6-O7,127.3
C5-C6-N8,107.8
O7-C6-N8,124.9
C6-N8-C9,126.1
C6-N8-C12,113.2
C9-N8-C12,120.5
N8-C9-O10,120.6